# Heats of reaction, computed (gas phase, 298.15 K, machine-learned potential, ±0.8 kcal/mol)

reaction	type	heat of reaction (kcal/mol)	Gibbs energy of reaction (kcal/mol)	log10 K
NC1CCN(c2ccccc2)CC1 + chlorine, ClCl ⇌ NC1CCN(c2cccc(Cl)c2)CC1 + hydrogen chloride, Cl	chlorination of the aromatic ring	-25.7	-25.6	18.8
NC1CCN(c2ccccc2)CC1 + chlorine, ClCl ⇌ NC1CCN(c2ccccc2)C(Cl)C1 + hydrogen chloride, Cl	chlorination of a saturated carbon	-35.6	-35.0	25.6
NC1CCN(c2ccccc2)CC1 + chlorine, ClCl ⇌ NC1CCN(c2ccccc2Cl)CC1 + hydrogen chloride, Cl	chlorination of the aromatic ring	-22.7	-22.0	16.1
NC1CCN(c2ccccc2)CC1 + chlorine, ClCl ⇌ NC1(Cl)CCN(c2ccccc2)CC1 + hydrogen chloride, Cl	chlorination of a saturated carbon	-36.8	-35.5	26.0